**Calculated conformers (gas phase, atoms numbered as in the SMILES, hydrogens last, machine-learned potential, ±0.1 kcal/mol)**

**COC(=O)c1ccc(C2CC2)cn1**

conformer: shape | ΔE (kcal/mol)
1: C1-O2-C3-O4 0°; O2-C3-C5-C6 180°; C7-C8-C9-C10 -124° | 0.00
2: C1-O2-C3-O4 0°; O2-C3-C5-C6 -3°; C7-C8-C9-C10 44° | 1.32
3: C1-O2-C3-O4 -165°; O2-C3-C5-C6 -150°; C7-C8-C9-C10 143° | 6.50
4: C1-O2-C3-O4 -165°; O2-C3-C5-C6 -148°; C7-C8-C9-C10 -129° | 7.29
5: C1-O2-C3-O4 -165°; O2-C3-C5-C6 -149°; C7-C8-C9-C10 62° | 7.35

**C[C@H](C(=O)O)[C@H](C)c1ncc(C(F)F)nn1**

1: C1-C2-C3-O4 -107°; C2-C3-O5-H21 -179°; C1-C2-C6-C7 -63°; C2-C6-C8-N9 -154°; C10-C11-C12-F13 56° | 0.00
2: C1-C2-C3-O4 -28°; C2-C3-O5-H21 177°; C1-C2-C6-C7 -56°; C2-C6-C8-N9 67°; C10-C11-C12-F13 -58° | 1.17
3: C1-C2-C3-O4 -5°; C2-C3-O5-H21 -180°; C1-C2-C6-C7 64°; C2-C6-C8-N9 110°; C10-C11-C12-F13 58° | 1.51
4: C1-C2-C3-O4 -132°; C2-C3-O5-H21 179°; C1-C2-C6-C7 48°; C2-C6-C8-N9 -177°; C10-C11-C12-F13 58° | 1.90
5: C1-C2-C3-O4 -30°; C2-C3-O5-H21 176°; C1-C2-C6-C7 -162°; C2-C6-C8-N9 -91°; C10-C11-C12-F13 49° | 2.05

**C[C@@H](C(=O)O)[C@H](C)c1ncc(C(F)F)nn1**

1: C1-C2-C3-O4 93°; C2-C3-O5-H21 176°; C1-C2-C6-C7 177°; C2-C6-C8-N9 -129°; C10-C11-C12-F13 -56° | 0.00
2: C1-C2-C3-O4 -114°; C2-C3-O5-H21 -179°; C1-C2-C6-C7 -179°; C2-C6-C8-N9 58°; C10-C11-C12-F13 -59° | 0.20
3: C1-C2-C3-O4 14°; C2-C3-O5-H21 -4°; C1-C2-C6-C7 -85°; C2-C6-C8-N9 -155°; C10-C11-C12-F13 63°; hydrogen bond O5-H···N16 1.84 Å | 0.44
4: C1-C2-C3-O4 -110°; C2-C3-O5-H21 -178°; C1-C2-C6-C7 -179°; C2-C6-C8-N9 -132°; C10-C11-C12-F13 63° | 0.67
5: C1-C2-C3-O4 14°; C2-C3-O5-H21 -177°; C1-C2-C6-C7 65°; C2-C6-C8-N9 -78°; C10-C11-C12-F13 56° | 0.88

**OCCc1ccccc1OC(F)(F)F**

1: H15-O1-C2-C3 -63°; O1-C2-C3-C4 63°; C2-C3-C4-C5 -97°; C8-C9-O10-C11 -1°; C9-O10-C11-F12 -61° | 0.00
2: H15-O1-C2-C3 -172°; O1-C2-C3-C4 66°; C2-C3-C4-C5 -97°; C8-C9-O10-C11 -78°; C9-O10-C11-F12 -175° | 0.37
3: H15-O1-C2-C3 67°; O1-C2-C3-C4 177°; C2-C3-C4-C5 -97°; C8-C9-O10-C11 -78°; C9-O10-C11-F12 -173° | 0.37
4: H15-O1-C2-C3 177°; O1-C2-C3-C4 178°; C2-C3-C4-C5 -98°; C8-C9-O10-C11 -3°; C9-O10-C11-F12 -59° | 1.11

**COC(=O)CC(=O)c1cccc(OC(C)=O)c1**

1: C1-O2-C3-O4 0°; O2-C3-C5-C6 -48°; C3-C5-C6-O7 118°; C5-C6-C8-C9 -6°; C11-C12-O13-C14 -61° | 0.00
2: C1-O2-C3-O4 1°; O2-C3-C5-C6 46°; C3-C5-C6-O7 -121°; C5-C6-C8-C9 9°; C11-C12-O13-C14 -86° | 0.07
3: C1-O2-C3-O4 5°; O2-C3-C5-C6 82°; C3-C5-C6-O7 1°; C5-C6-C8-C9 176°; C11-C12-O13-C14 -129° | 0.28
4: C1-O2-C3-O4 1°; O2-C3-C5-C6 -148°; C3-C5-C6-O7 -117°; C5-C6-C8-C9 6°; C11-C12-O13-C14 55° | 0.68

**O=C(N[C@H]1CCOc2conc21)[C@H]1CC[C@H]([N+](=O)[O-])CNC1**

1: O1-C2-N3-C4 -6°; C2-N3-C4-C5 76°; O1-C2-C13-C14 -55°; C15-C16-N17-O18 -42° | 0.00
2: O1-C2-N3-C4 -6°; C2-N3-C4-C5 76°; O1-C2-C13-C14 -62°; C15-C16-N17-O18 -40° | 1.88
3: O1-C2-N3-C4 -10°; C2-N3-C4-C5 78°; O1-C2-C13-C14 -50°; C15-C16-N17-O18 150° | 2.71
4: O1-C2-N3-C4 -8°; C2-N3-C4-C5 77°; O1-C2-C13-C14 154°; C15-C16-N17-O18 -71° | 2.94